# Computed acidities (gas phase, 298.15 K, ±0.02 eV)

## COC(C)CC(N)=O

| ion formed | atom | deprotonation enthalpy (eV) |
| --- | --- | --- |
| COC(C)CC([NH-])=O | N | 15.561 |
| COC(C)[CH-]C(N)=O | C | 15.946 |

## COC(C)CNC(C)=O

| ion formed | atom | deprotonation enthalpy (eV) |
| --- | --- | --- |
| COC(C)C[N-]C(C)=O | N | 15.523 |
| [CH2-]C(=O)NCC(C)OC | C | 16.264 |